# Vibrations of OCC[C@@H]1CC[C@](O)(CCc2nnc[nH]2)C1, C11H19N3O2, computed (gas phase, harmonic)

Harmonic vibrations (cm^-1): 17, 29, 52, 68, 76, 118, 133, 170, 191, 202, 269, 276, 289, 302, 322, 362, 397, 431, 447, 492, 513, 580, 626, 643, 678, 716, 741, 773, 800, 831, 839, 888, 898, 908, 939, 945, 972, 977, 984, 1030, 1032, 1033, 1054, 1064, 1088, 1099, 1117, 1127, 1150, 1160, 1179, 1195, 1226, 1235, 1248, 1257, 1269, 1285, 1289, 1314, 1322, 1335, 1344, 1351, 1371, 1383, 1401, 1415, 1429, 1447, 1456, 1478, 1481, 1485, 1487, 1489, 1512, 1531, 1536, 1588, 3008, 3011, 3024, 3027, 3035, 3040, 3051, 3053, 3063, 3080, 3089, 3098, 3104, 3116, 3117, 3274, 3590, 3821, 3859
Zero-point energy: 799.4 kJ/mol
Entropy at 298.15 K (vibrations below 60 cm^-1 counted as 60): 532.2 J/(mol K)
Rotational constants (GHz): 1.511, 0.201, 0.197